Interaction energies, calculated (isolated molecules, molecules kept rigid in the shapes that they have in contact, zero with the same shapes far apart, from a machine-learned potential, ±0.1 kcal/mol):

**COCC(=N)[SiH3] and c1ccoc1 (furan), Si···O**

distance (Å): energy (kcal/mol)
3.10: -2.7
3.30: -4.4
3.50: -4.8
3.70: -4.6
3.90: -4.0
4.20: -3.2
4.50: -2.4
5.00: -1.5
5.50: -0.9
6.50: -0.3
7.50: -0.1
9.50: 0.0

**N#CCC=N and O (water), N···H**

1.59: -2.7
1.79: -6.6
1.99: -7.4
2.19: -6.9
2.39: -6.0
2.69: -4.5
2.99: -3.3
3.49: -1.9
3.99: -1.1
4.99: -0.4
5.99: -0.2
7.99: -0.1

**C[SiH2]C(F)(F)F and CC(C)=O (acetone), Si···O**

2.53: -3.4
2.73: -4.9
2.93: -5.3
3.13: -5.1
3.33: -4.6
3.63: -3.7
3.93: -2.9
4.43: -2.0
4.93: -1.4
5.93: -0.7
6.93: -0.4
8.93: -0.2

**C[SiH2]CN and CC=O (acetaldehyde), N···C**

2.56: -2.4
2.76: -4.1
2.96: -4.5
3.16: -4.3
3.36: -3.8
3.66: -3.0
3.96: -2.3
4.46: -1.5
4.96: -0.9
5.96: -0.4
6.96: -0.2
8.96: -0.1

**CCl (chloromethane) and O=c1cccc[nH]1 (2-pyridone), Cl···H**

2.00: -2.8
2.20: -6.4
2.40: -7.2
2.60: -6.8
2.80: -5.9
3.10: -4.6
3.40: -3.4
3.90: -2.2
4.40: -1.4
5.40: -0.7
6.40: -0.4
8.40: -0.2

**OC[C@@H](O)CCl and Cc1ccccc1 (toluene), Cl···C**

3.47: -3.8
3.67: -6.3
3.87: -6.8
4.07: -6.5
4.27: -5.8
4.57: -4.5
4.87: -3.4
5.37: -2.1
5.87: -1.3
6.87: -0.5
7.87: -0.3
9.87: -0.1